Deprotonation enthalpies (computed, isolated molecules, 298.15 K, machine-learned potential, ±0.6 kcal/mol):

N#CCOC(=O)c1cccc([N+](=O)[O-])c1

| ion formed | atom | deprotonation enthalpy (kcal/mol) |
| --- | --- | --- |
| N#C[CH-]OC(=O)c1cccc([N+](=O)[O-])c1 | C | 353.9 |

N#CCOC(=O)c1ccccc1

| ion formed | atom | deprotonation enthalpy (kcal/mol) |
| --- | --- | --- |
| N#C[CH-]OC(=O)c1ccccc1 | C | 361.2 |

N#Cc1cccc(C(=O)OCC(N)=O)c1

| ion formed | atom | deprotonation enthalpy (kcal/mol) |
| --- | --- | --- |
| N#Cc1cccc(C(=O)OCC([NH-])=O)c1 | N | 345.6 |
| N#Cc1cccc(C(=O)O[CH-]C(N)=O)c1 | C | 358.5 |

N#Cc1cccc(C(=O)OCCN)c1

| ion formed | atom | deprotonation enthalpy (kcal/mol) |
| --- | --- | --- |
| N#Cc1cccc(C(=O)OCC[NH-])c1 | N | 384.5 |

N#Cc1cccc(C(=O)OCCO)c1

| ion formed | atom | deprotonation enthalpy (kcal/mol) |
| --- | --- | --- |
| N#Cc1cccc(C(=O)OCC[O-])c1 | O | 364.2 |

N#Cc1cccc(C(=O)OCS)c1

| ion formed | atom | deprotonation enthalpy (kcal/mol) |
| --- | --- | --- |
| N#Cc1cccc(C(=O)OC[S-])c1 | S | 338.1 |

N#Cc1cccc(C(=O)OC[N+](=O)[O-])c1

| ion formed | atom | deprotonation enthalpy (kcal/mol) |
| --- | --- | --- |
| N#Cc1cccc(C(=O)O[CH-][N+](=O)[O-])c1 | C | 344.3 |